**Conformers, computed (isolated molecules, atoms numbered as in the SMILES, hydrogens last, from a machine-learned potential, ±0.4 kJ/mol)**

**Oc1ccc(OC(F)(F)F)s1**

conformer	shape	energy above the lowest (kJ/mol)
1	H12-O1-C2-C3 0°; C4-C5-O6-C7 1°; C5-O6-C7-F8 -180°	0.0
2	H12-O1-C2-C3 -178°; C4-C5-O6-C7 0°; C5-O6-C7-F8 -60°	3.2
3	H12-O1-C2-C3 0°; C4-C5-O6-C7 -180°; C5-O6-C7-F8 -61°	5.3
4	H12-O1-C2-C3 179°; C4-C5-O6-C7 180°; C5-O6-C7-F8 -60°	8.0

14
Oc1ccc(OC(F)(F)F)s1 conformer 1, 0.0 kJ/mol
O -1.334 -2.634 -1.898
C -0.823 -1.581 -1.213
C -0.567 -0.308 -1.605
C -0.017 0.488 -0.546
C 0.113 -0.231 0.593
O 0.586 0.104 1.845
C 1.006 1.372 2.043
F 1.413 1.458 3.293
F 0.037 2.264 1.848
F 2.017 1.703 1.243
S -0.413 -1.871 0.443
H -1.519 -2.350 -2.796
H -0.755 0.062 -2.601
H 0.255 1.524 -0.651

14
Oc1ccc(OC(F)(F)F)s1 conformer 2, 3.2 kJ/mol
O -1.139 -0.067 3.329
C -0.718 -0.031 2.040
C -1.447 0.412 0.987
C -0.731 0.322 -0.251
C 0.511 -0.188 -0.075
O 1.538 -0.452 -0.958
C 1.330 -0.177 -2.265
F 0.312 -0.867 -2.772
F 2.429 -0.507 -2.912
F 1.082 1.113 -2.478
S 0.863 -0.576 1.572
H -0.443 -0.395 3.901
H -2.452 0.788 1.085
H -1.135 0.624 -1.203

14
Oc1ccc(OC(F)(F)F)s1 conformer 3, 5.3 kJ/mol
O 1.217 1.176 2.730
C 0.486 0.918 1.618
C -0.616 1.530 1.116
C -1.061 0.917 -0.099
C -0.279 -0.126 -0.457
O -0.524 -0.864 -1.599
C 0.279 -1.898 -1.919
F 1.543 -1.520 -2.107
F -0.177 -2.417 -3.039
F 0.287 -2.844 -0.981
S 1.025 -0.413 0.653
H 0.830 1.931 3.180
H -1.097 2.377 1.579
H -1.915 1.235 -0.675

14
Oc1ccc(OC(F)(F)F)s1 conformer 4, 8.0 kJ/mol
O -0.392 1.717 2.756
C 0.049 1.086 1.639
C 1.329 1.075 1.193
C 1.474 0.316 -0.010
C 0.303 -0.216 -0.428
O 0.210 -0.985 -1.572
C -0.978 -1.495 -1.947
F -1.493 -2.313 -1.029
F -0.782 -2.176 -3.057
F -1.887 -0.548 -2.182
S -1.025 0.178 0.620
H -1.339 1.602 2.856
H 2.131 1.585 1.700
H 2.401 0.173 -0.541

**[SiH3]c1ccc(Oc2ccccc2)s1**

conformer	shape	energy above the lowest (kJ/mol)
1	C4-C5-O6-C7 -110°; C5-O6-C7-C8 -170°	0.0
2	C4-C5-O6-C7 7°; C5-O6-C7-C8 -106°	2.5